Computed heats of reaction (gas phase, 298.15 K, ±0.8 kcal/mol)

reaction	type	heat of reaction (kcal/mol)	Gibbs energy of reaction (kcal/mol)
CS(=O)(=O)c1ccc(C(N)=O)cn1 + ClCl = NC(=O)c1ccc(S(=O)(=O)CCl)nc1 + Cl	chlorination of a saturated carbon	-23.0	-22.2
CS(=O)(=O)c1ccc(C(N)=O)cn1 + C = Cc1ccc(S(C)(=O)=O)nc1 + NC=O	exchange of groups with methane	6.2	3.1